Bond lengths and angles (calculated, gas phase, atoms numbered as in the SMILES, hydrogens last):

C#CC/N=C(/Cc1ccc(C#N)cc1)OC

bond: length (Å)
- C1#C2: 1.205
- C2-C3: 1.465
- C3-N4: 1.464
- N4=C5: 1.269
- C5-C6: 1.502
- C6-C7: 1.513
- C7:C8: 1.395
- C8:C9: 1.387
- C9:C10: 1.396
- C10-C11: 1.434
- C11#N12: 1.158
- C10:C13: 1.396
- C13:C14: 1.387
- C5-O15: 1.354
- O15-C16: 1.424
- C14:C7: 1.395

angle: value (degrees)
- C1-C2-C3: 178.6
- C2-C3-N4: 111.1
- C3-N4-C5: 116.7
- N4-C5-C6: 119.3
- N4-C5-O15: 121.0
- C6-C5-O15: 119.5
- C5-C6-C7: 112.1
- C6-C7-C8: 120.3
- C6-C7-C14: 120.5
- C8-C7-C14: 119.1
- C7-C8-C9: 120.9
- C8-C9-C10: 119.5
- C9-C10-C11: 119.9
- C9-C10-C13: 120.1

C=NCC(C)C

bond: length (Å)
- C1=N2: 1.267
- N2-C3: 1.452
- C3-C4: 1.526
- C4-C5: 1.522
- C4-C6: 1.523

angle: value (degrees)
- C1-N2-C3: 116.8
- N2-C3-C4: 111.3
- C3-C4-C5: 111.4
- C3-C4-C6: 109.6
- C5-C4-C6: 111.1

CC[C@@H]1CC[C@@H](F)[C@@H](Cc2ccccc2)C1

bond: length (Å)
- C1-C2: 1.523
- C2-C3: 1.526
- C3-C4: 1.528
- C4-C5: 1.527
- C5-C6: 1.512
- C6-F7: 1.397
- C6-C8: 1.520
- C8-C9: 1.537
- C9-C10: 1.504
- C10:C11: 1.396
- C11:C12: 1.390
- C12:C13: 1.392
- C13:C14: 1.390
- C14:C15: 1.392
- C8-C16: 1.532
- C16-C3: 1.529
- C15:C10: 1.394

angle: value (degrees)
- C1-C2-C3: 114.1
- C2-C3-C4: 110.7
- C2-C3-C16: 111.9
- C4-C3-C16: 109.6
- C3-C4-C5: 112.2
- C4-C5-C6: 109.8
- C5-C6-F7: 109.3
- C5-C6-C8: 113.1
- F7-C6-C8: 109.7
- C6-C8-C9: 112.3
- C6-C8-C16: 108.6
- C9-C8-C16: 113.0
- C8-C9-C10: 111.7
- C9-C10-C11: 120.3

CC[C@@H]1CC[C@@H](F)[C@H](Cc2ccccc2)C1

bond: length (Å)
- C1-C2: 1.523
- C2-C3: 1.526
- C3-C4: 1.526
- C4-C5: 1.525
- C5-C6: 1.511
- C6-F7: 1.398
- C6-C8: 1.515
- C8-C9: 1.532
- C9-C10: 1.504
- C10:C11: 1.394
- C11:C12: 1.392
- C12:C13: 1.390
- C13:C14: 1.392
- C14:C15: 1.389
- C8-C16: 1.528
- C16-C3: 1.527
- C15:C10: 1.396

angle: value (degrees)
- C1-C2-C3: 114.1
- C2-C3-C4: 110.9
- C2-C3-C16: 112.3
- C4-C3-C16: 109.6
- C3-C4-C5: 111.6
- C4-C5-C6: 110.5
- C5-C6-F7: 108.6
- C5-C6-C8: 112.3
- F7-C6-C8: 109.3
- C6-C8-C9: 111.1
- C6-C8-C16: 109.4
- C9-C8-C16: 112.0
- C8-C9-C10: 112.6
- C9-C10-C11: 121.4

CC[C@@H]1CC[C@H](F)[C@@H](Cc2ccccc2)C1

bond: length (Å)
- C1-C2: 1.523
- C2-C3: 1.526
- C3-C4: 1.527
- C4-C5: 1.525
- C5-C6: 1.514
- C6-F7: 1.402
- C6-C8: 1.520
- C8-C9: 1.537
- C9-C10: 1.504
- C10:C11: 1.396
- C11:C12: 1.389
- C12:C13: 1.392
- C13:C14: 1.390
- C14:C15: 1.392
- C8-C16: 1.530
- C16-C3: 1.529
- C15:C10: 1.394

angle: value (degrees)
- C1-C2-C3: 114.1
- C2-C3-C4: 110.7
- C2-C3-C16: 112.0
- C4-C3-C16: 109.3
- C3-C4-C5: 112.0
- C4-C5-C6: 111.6
- C5-C6-F7: 107.9
- C5-C6-C8: 113.4
- F7-C6-C8: 107.9
- C6-C8-C9: 110.4
- C6-C8-C16: 110.6
- C9-C8-C16: 113.1
- C8-C9-C10: 112.2
- C9-C10-C11: 120.2

COCNC(=O)NBr

bond: length (Å)
- C1-O2: 1.417
- O2-C3: 1.400
- C3-N4: 1.441
- N4-C5: 1.355
- C5=O6: 1.215
- C5-N7: 1.408
- N7-Br8: 1.870

angle: value (degrees)
- C1-O2-C3: 112.8
- O2-C3-N4: 113.3
- C3-N4-C5: 121.5
- N4-C5-O6: 125.2
- N4-C5-N7: 116.3
- O6-C5-N7: 118.3
- C5-N7-Br8: 119.2